Deprotonation enthalpies of C1CCNNCC1 (calculated, gas phase, 298.15 K, machine-learned potential, ±0.4 kcal/mol)

{"ion_formed": "C1CC[N-]NCC1", "atom": "N", "deprotonation_enthalpy_kcal_per_mol": 388.6}